Tautomers, computed (isolated molecules, 298.15 K, from a machine-learned potential, ±1.6 kJ/mol)

{"tautomer_a": "C=C(O)OC(C)(C)CC", "tautomer_b": "CCC(C)(C)OC(C)=O", "delta_h_a_to_b_kj_per_mol": -116.5, "delta_g_a_to_b_kj_per_mol": -119.2}
{"tautomer_a": "CC=CC(O)=CN(C)C", "tautomer_b": "CC=CC(=O)CN(C)C", "delta_h_a_to_b_kj_per_mol": -17.4, "delta_g_a_to_b_kj_per_mol": -19.0}
{"tautomer_a": "C=CCC(O)=CN(C)C", "tautomer_b": "CC=CC(=O)CN(C)C", "delta_h_a_to_b_kj_per_mol": -41.0, "delta_g_a_to_b_kj_per_mol": -42.1}
{"tautomer_a": "C=CC=C(O)CN(C)C", "tautomer_b": "CC=CC(=O)CN(C)C", "delta_h_a_to_b_kj_per_mol": -23.8, "delta_g_a_to_b_kj_per_mol": -28.0}
{"tautomer_a": "C=CCC(=O)CN(C)C", "tautomer_b": "CC=CC(=O)CN(C)C", "delta_h_a_to_b_kj_per_mol": -18.0, "delta_g_a_to_b_kj_per_mol": -18.5}
{"tautomer_a": "NC=C(N)S", "tautomer_b": "NCC(N)=S", "delta_h_a_to_b_kj_per_mol": -55.1, "delta_g_a_to_b_kj_per_mol": -52.4}
{"tautomer_a": "N=CC(N)S", "tautomer_b": "NCC(N)=S", "delta_h_a_to_b_kj_per_mol": -64.6, "delta_g_a_to_b_kj_per_mol": -63.6}
{"tautomer_a": "N=C(S)CN", "tautomer_b": "NCC(N)=S", "delta_h_a_to_b_kj_per_mol": -43.3, "delta_g_a_to_b_kj_per_mol": -42.8}
{"tautomer_a": "Fc1c[nH]oc1=S", "tautomer_b": "Fc1cnoc1S", "delta_h_a_to_b_kj_per_mol": -38.9, "delta_g_a_to_b_kj_per_mol": -42.3}
{"tautomer_a": "FC1C=NOC1=S", "tautomer_b": "Fc1cnoc1S", "delta_h_a_to_b_kj_per_mol": -30.4, "delta_g_a_to_b_kj_per_mol": -32.1}
{"tautomer_a": "O=CC1=CSCC1=S", "tautomer_b": "O=Cc1cscc1S", "delta_h_a_to_b_kj_per_mol": -46.4, "delta_g_a_to_b_kj_per_mol": -44.1}
{"tautomer_a": "OC1=CC(S)CN1Br", "tautomer_b": "O=C1CC(S)CN1Br", "delta_h_a_to_b_kj_per_mol": -86.7, "delta_g_a_to_b_kj_per_mol": -86.8}
{"tautomer_a": "C=CC1CC(F)=C(O)O1", "tautomer_b": "C=CC1CC(F)C(=O)O1", "delta_h_a_to_b_kj_per_mol": -117.1, "delta_g_a_to_b_kj_per_mol": -115.1}
{"tautomer_a": "NCCN=C(O)OCO", "tautomer_b": "NCCNC(=O)OCO", "delta_h_a_to_b_kj_per_mol": -84.6, "delta_g_a_to_b_kj_per_mol": -86.5}
{"tautomer_a": "N#CCCC=O", "tautomer_b": "N#CCC=CO", "delta_h_a_to_b_kj_per_mol": 37.3, "delta_g_a_to_b_kj_per_mol": 38.8}
{"tautomer_a": "C#CCC(C)OC(=C)O", "tautomer_b": "C#CCC(C)OC(C)=O", "delta_h_a_to_b_kj_per_mol": -109.2, "delta_g_a_to_b_kj_per_mol": -112.3}
{"tautomer_a": "CB(C)C=CO", "tautomer_b": "CB(C)CC=O", "delta_h_a_to_b_kj_per_mol": -10.8, "delta_g_a_to_b_kj_per_mol": -14.0}
{"tautomer_a": "C=C(O)N1CCOCC1", "tautomer_b": "CC(=O)N1CCOCC1", "delta_h_a_to_b_kj_per_mol": -96.7, "delta_g_a_to_b_kj_per_mol": -98.8}